Distorted molecules: computed positions (Å), displacements from the relaxed shape (Å), forces (kJ/mol/Å, ±0.9) and work on the way back, half of force times distance (kJ/mol); atoms in the order of the SMILES, hydrogens last

CC(=O)Nc1ccc(N)cc1

21
positions, displacements, forces, work
C 3.238 1.406 1.807 0.009 0.050 -0.022 -142.1 -320.1 147.0 10.3
C 1.824 1.434 1.231 -0.028 0.029 0.025 112.9 -138.7 -62.0 4.4
O 1.239 2.476 1.032 -0.022 0.023 -0.001 -31.6 -39.2 14.9 0.1
N 1.405 0.146 0.817 0.038 -0.036 -0.019 -243.2 488.3 -34.2 13.1
C 0.191 -0.083 0.134 0.022 0.036 -0.022 15.3 -161.0 -16.8 2.5
C -0.754 0.881 -0.171 0.048 0.050 -0.015 -211.4 -344.8 -150.2 12.6
C -1.984 0.438 -0.860 -0.031 -0.004 -0.027 292.7 61.1 139.7 6.5
C -2.175 -0.872 -1.228 -0.009 0.009 -0.016 128.4 5.1 88.6 1.3
N -3.351 -1.252 -1.816 0.005 0.016 0.024 -138.8 -103.4 -195.0 3.5
C -1.192 -1.840 -0.873 0.000 -0.015 0.016 28.3 64.2 -22.8 0.7
C -0.021 -1.466 -0.228 0.020 -0.020 -0.012 -116.2 154.4 -18.3 2.6
H 3.339 2.151 2.535 0.015 -0.038 0.017 25.9 121.6 70.6 1.5
H 3.942 1.465 1.034 -0.032 -0.008 -0.009 96.0 28.6 -99.2 1.2
H 3.407 0.394 2.368 -0.014 -0.028 0.014 -18.6 162.7 -101.7 2.9
H 1.952 -0.605 0.986 -0.010 0.000 -0.039 198.0 -239.9 70.5 2.4
H -0.646 1.848 0.140 0.007 -0.011 0.016 22.5 212.2 49.2 0.7
H -2.704 1.184 -1.065 -0.005 -0.006 0.002 -68.7 53.0 -24.2 0.0
H -3.808 -0.521 -2.370 0.000 0.001 -0.027 34.7 -33.7 54.0 0.7
H -3.250 -2.072 -2.438 0.011 0.009 -0.012 -9.1 65.7 71.2 0.2
H -1.324 -2.863 -1.192 0.012 0.000 -0.030 -8.4 -11.6 11.6 0.2
H 0.706 -2.208 0.028 0.001 -0.013 0.009 33.6 -24.5 7.2 -0.2

Sum of the work: 67.1 kJ/mol. Energy above the relaxed shape: 69.0 kJ/mol

O=[N+]([O-])N1CCC(C2CC2)CC1

26
positions, displacements, forces, work
O -0.014 -3.715 2.199 0.000 0.000 0.000 -279.3 76.9 9.8 0.0
N -1.058 -2.979 1.906 -0.139 -0.012 0.041 1695.7 44.8 -411.6 126.6
O -2.084 -3.067 2.214 0.000 0.000 0.000 -1243.5 -117.2 370.1 0.0
N -0.608 -1.952 0.967 0.000 0.000 0.000 -166.6 -2.4 0.4 0.0
C -1.558 -0.839 0.975 0.000 0.000 0.000 38.1 6.0 -9.1 0.0
C -1.282 0.063 -0.216 0.000 0.000 0.000 -13.6 6.1 -0.2 0.0
C 0.165 0.538 -0.254 0.000 0.000 0.000 0.2 -3.0 2.2 0.0
C 0.431 1.414 -1.447 0.000 0.000 0.000 -1.9 1.0 -0.4 0.0
C 0.110 2.879 -1.375 0.000 0.000 0.000 1.6 -1.4 -2.0 0.0
C 1.544 2.418 -1.394 0.000 0.000 0.000 -0.1 0.9 -1.1 0.0
C 1.080 -0.680 -0.236 0.000 0.000 0.000 -10.7 0.7 -2.5 0.0
C 0.808 -1.582 0.955 0.000 0.000 0.000 -13.3 -33.0 44.2 0.0
H -1.460 -0.278 1.913 0.000 0.000 0.000 -3.5 10.3 0.8 0.0
H -2.559 -1.251 0.929 0.000 0.000 0.000 -7.3 3.2 -4.0 0.0
H -1.503 -0.484 -1.136 0.000 0.000 0.000 0.5 -0.3 1.6 0.0
H -1.961 0.916 -0.171 0.000 0.000 0.000 0.5 2.6 -2.9 0.0
H 0.359 1.128 0.651 0.000 0.000 0.000 0.4 0.0 -0.3 0.0
H 0.264 0.935 -2.405 0.000 0.000 0.000 0.2 0.4 0.6 0.0
H -0.279 3.255 -0.440 0.000 0.000 0.000 -1.0 0.4 1.5 0.0
H -0.276 3.365 -2.257 0.000 0.000 0.000 -0.6 0.8 -0.3 0.0
H 2.102 2.490 -0.472 0.000 0.000 0.000 0.5 -0.2 0.5 0.0
H 2.120 2.595 -2.289 0.000 0.000 0.000 0.3 -0.1 0.7 0.0
H 2.125 -0.369 -0.205 0.000 0.000 0.000 1.0 -1.3 2.0 0.0
H 0.935 -1.251 -1.157 0.000 0.000 0.000 -0.3 0.1 -0.5 0.0
H 1.393 -2.493 0.897 0.000 0.000 0.000 -1.8 3.3 1.1 0.0
H 1.063 -1.071 1.891 0.000 0.000 0.000 4.5 1.3 -0.7 0.0

Sum of the work: 126.6 kJ/mol. Energy above the relaxed shape: 112.1 kJ/mol

CC(=O)N[C@H](CO)C[C@@H]1CO1

24
positions, displacements, forces, work
C 1.409 -1.383 -2.471 0.000 0.019 -0.010 -54.6 33.3 72.0 0.0
C 0.149 -0.635 -1.992 -0.038 0.034 -0.019 546.7 -135.3 226.1 14.8
O -0.750 -0.515 -2.718 0.050 0.022 -0.029 -437.6 81.2 -266.4 6.2
N 0.272 -0.170 -0.725 0.016 0.012 -0.009 -13.5 19.0 50.9 0.2
C -0.878 0.406 -0.011 -0.001 -0.002 -0.003 108.9 11.7 54.0 0.1
C -1.409 1.680 -0.628 -0.012 -0.010 0.037 16.8 113.6 -80.8 2.2
O -2.342 1.430 -1.661 0.004 -0.038 0.015 -70.7 90.4 87.4 1.2
C -0.427 0.665 1.428 0.007 -0.026 0.004 -45.9 192.1 -23.8 2.7
C 0.066 -0.520 2.134 -0.017 0.001 -0.008 191.4 7.5 94.8 2.0
C 1.171 -0.432 3.128 0.008 -0.007 0.008 -27.1 64.0 -6.3 0.4
O 1.428 -0.938 1.813 0.006 -0.008 0.007 -25.4 22.8 24.8 0.1
H 1.150 -2.408 -2.637 0.012 0.035 -0.007 -21.2 -61.4 2.2 1.2
H 1.711 -0.996 -3.418 0.003 -0.018 -0.002 23.1 43.2 -54.5 0.3
H 2.213 -1.332 -1.754 -0.028 0.026 0.009 27.8 0.6 6.4 0.4
H 1.107 -0.426 -0.173 0.037 -0.018 -0.004 -93.5 23.7 -60.4 1.8
H -1.680 -0.306 -0.032 0.023 0.005 -0.029 -52.7 -47.2 10.1 0.9
H -0.554 2.277 -1.053 -0.019 0.015 -0.022 -46.6 -41.2 53.7 0.5
H -1.914 2.332 0.140 -0.017 0.041 0.044 34.4 -77.7 -73.0 3.5
H -1.991 0.773 -2.253 -0.016 -0.004 -0.005 53.4 -54.8 -32.5 0.2
H 0.347 1.489 1.431 0.003 0.029 0.010 -60.7 -87.1 -1.7 1.4
H -1.312 1.091 1.957 -0.025 0.004 -0.019 55.4 -37.3 -14.1 0.6
H -0.589 -1.338 2.226 0.017 0.017 -0.002 -73.4 -88.9 5.0 1.4
H 1.586 0.572 3.370 -0.011 0.026 0.044 -25.4 -80.5 -38.9 1.8
H 1.257 -1.155 3.941 0.015 0.006 0.032 -9.5 8.1 -35.3 0.6

Sum of the work: 44.4 kJ/mol. Energy above the relaxed shape: 43.6 kJ/mol